**Electron affinities of radicals (calculated, isolated molecules, 298.15 K, ±0.02 eV)**

radical: anion; electron affinity (eV)
O=C(O)[C]1CC(=O)N(C(=O)O)C1: O=C(O)[C-]1CC(=O)N(C(=O)O)C1; 2.470
O=C(O)C1[CH]C(=O)N(C(=O)O)C1: O=C(O)C1[CH-]C(=O)N(C(=O)O)C1; 2.888
[O]C(=O)N1CC(C(=O)O)CC1=O: O=C(O)C1CC(=O)N(C(=O)[O-])C1; 3.966
[O]C(=O)C1CC(=O)N(C(=O)O)C1: O=C([O-])C1CC(=O)N(C(=O)O)C1; 4.246